Calculated enthalpies of homolysis (gas phase, 298.15 K, ±0.02 eV)

C=C(C)CN(C)[N+](=O)[O-]:

bond: radicals formed; enthalpy of homolysis (eV)
- C-H: [CH]=C(C)CN(C)[N+](=O)[O-] + [H]; 4.862
- C-C: C=[C]CN(C)[N+](=O)[O-] + [CH3]; 4.391
- C-H: [CH2]N(CC(=C)C)[N+](=O)[O-] + [H]; 4.060
- C-C: C=[C]C + [CH2]N(C)[N+](=O)[O-]; 3.971
- C-H: [CH2]C(=C)CN(C)[N+](=O)[O-] + [H]; 3.875
- C-H: C=C(C)[CH]N(C)[N+](=O)[O-] + [H]; 3.705
- C-N: C=C(C)C[N][N+](=O)[O-] + [CH3]; 3.683
- C-N: [CH2]C(=C)C + C[N][N+](=O)[O-]; 3.140
- N-N: C=C(C)C[N]C + O=[N+][O-]; 2.078

C=CCCN(C)[N+](=O)[O-]:

- C-H: [CH]=CCCN(C)[N+](=O)[O-] + [H]; 4.815
- C-H: C=[C]CCN(C)[N+](=O)[O-] + [H]; 4.679
- C-C: [CH]=C + [CH2]CN(C)[N+](=O)[O-]; 4.404
- C-H: C=CC[CH]N(C)[N+](=O)[O-] + [H]; 4.067
- C-H: [CH2]N(CCC=C)[N+](=O)[O-] + [H]; 4.033
- C-H: C=C[CH]CN(C)[N+](=O)[O-] + [H]; 3.743
- C-N: [CH2]CC=C + C[N][N+](=O)[O-]; 3.725
- C-N: C=CCC[N][N+](=O)[O-] + [CH3]; 3.692
- C-C: [CH2]C=C + [CH2]N(C)[N+](=O)[O-]; 2.955
- N-N: C=CCC[N]C + O=[N+][O-]; 2.062

CC#CCN(C)[N+](=O)[O-]:

- C-C: [CH3] + [C]#CCN(C)[N+](=O)[O-]; 5.489
- C-C: [C]#CC + [CH2]N(C)[N+](=O)[O-]; 5.004
- C-H: [CH2]N(CC#CC)[N+](=O)[O-] + [H]; 4.125
- C-H: [CH2]C#CCN(C)[N+](=O)[O-] + [H]; 3.974
- C-N: CC#CC[N][N+](=O)[O-] + [CH3]; 3.736
- C-H: CC#C[CH]N(C)[N+](=O)[O-] + [H]; 3.595
- C-N: [CH2]C#CC + C[N][N+](=O)[O-]; 3.130
- N-N: CC#CC[N]C + O=[N+][O-]; 2.092

CC(=O)CN(C)[N+](=O)[O-]:

- C-H: [CH2]C(=O)CN(C)[N+](=O)[O-] + [H]; 4.197
- C-H: [CH2]N(CC(C)=O)[N+](=O)[O-] + [H]; 4.117
- C-N: CC(=O)C[N][N+](=O)[O-] + [CH3]; 3.772
- C-C: [CH3] + CN(C[C]=O)[N+](=O)[O-]; 3.730
- C-H: CC(=O)[CH]N(C)[N+](=O)[O-] + [H]; 3.719
- C-N: [CH2]C(C)=O + C[N][N+](=O)[O-]; 3.437
- C-C: C[C]=O + [CH2]N(C)[N+](=O)[O-]; 3.294
- N-N: C[N]CC(C)=O + O=[N+][O-]; 2.074

CC(C)CN(C)[N+](=O)[O-]:

- C-H: [CH2]C(C)CN(C)[N+](=O)[O-] + [H]; 4.423
- C-H: C[C](C)CN(C)[N+](=O)[O-] + [H]; 4.201
- C-H: CC(C)[CH]N(C)[N+](=O)[O-] + [H]; 4.071
- C-H: [CH2]N(CC(C)C)[N+](=O)[O-] + [H]; 4.010
- C-C: [CH3] + C[CH]CN(C)[N+](=O)[O-]; 3.845
- C-N: [CH2]C(C)C + C[N][N+](=O)[O-]; 3.719
- C-N: CC(C)C[N][N+](=O)[O-] + [CH3]; 3.631
- C-C: C[CH]C + [CH2]N(C)[N+](=O)[O-]; 3.518
- N-N: C[N]CC(C)C + O=[N+][O-]; 2.043

CN(CBr)[N+](=O)[O-]:

- C-H: CN([CH]Br)[N+](=O)[O-] + [H]; 4.223
- C-H: [CH2]N(CBr)[N+](=O)[O-] + [H]; 4.191
- C-N: [CH3] + O=[N+]([O-])[N]CBr; 3.853
- C-N: C[N][N+](=O)[O-] + [CH2]Br; 3.697
- C-Br: [CH2]N(C)[N+](=O)[O-] + [Br]; 2.762
- N-N: C[N]CBr + O=[N+][O-]; 2.055

CN(CC(=O)O)[N+](=O)[O-]:

- O-H: CN(CC([O])=O)[N+](=O)[O-] + [H]; 4.869
- C-O: CN(C[C]=O)[N+](=O)[O-] + [OH]; 4.754
- C-H: [CH2]N(CC(=O)O)[N+](=O)[O-] + [H]; 4.136
- C-N: [CH3] + O=C(O)C[N][N+](=O)[O-]; 3.852
- C-H: CN([CH]C(=O)O)[N+](=O)[O-] + [H]; 3.818
- C-C: [CH2]N(C)[N+](=O)[O-] + O=[C]O; 3.643
- C-N: C[N][N+](=O)[O-] + [CH2]C(=O)O; 3.469
- N-N: C[N]CC(=O)O + O=[N+][O-]; 2.017

CN(CC1CC1)[N+](=O)[O-]:

- C-H: CN(CC1[CH]C1)[N+](=O)[O-] + [H]; 4.709
- C-H: CN(C[C]1CC1)[N+](=O)[O-] + [H]; 4.621
- C-H: [CH2]N(CC1CC1)[N+](=O)[O-] + [H]; 4.042
- C-H: CN([CH]C1CC1)[N+](=O)[O-] + [H]; 4.000
- C-C: [CH2]N(C)[N+](=O)[O-] + [CH]1CC1; 3.987
- C-N: [CH3] + O=[N+]([O-])[N]CC1CC1; 3.658
- C-N: C[N][N+](=O)[O-] + [CH2]C1CC1; 3.600
- N-N: C[N]CC1CC1 + O=[N+][O-]; 2.070